Conformers (calculated, gas phase, atoms numbered as in the SMILES, hydrogens last, ±0.1 kcal/mol)

**C=C[C@H](OC/C=C/C1CC1)N(C)C**

conformer	shape	relative energy (kcal/mol)
1	C1-C2-C3-O4 2°; C2-C3-O4-C5 89°; C3-O4-C5-C6 74°; O4-C5-C6-C7 -119°; C6-C7-C8-C9 -20°	0.00
2	C1-C2-C3-O4 -121°; C2-C3-O4-C5 78°; C3-O4-C5-C6 -172°; O4-C5-C6-C7 -120°; C6-C7-C8-C9 -145°	0.95
3	C1-C2-C3-O4 -125°; C2-C3-O4-C5 109°; C3-O4-C5-C6 -67°; O4-C5-C6-C7 122°; C6-C7-C8-C9 -146°	1.38
4	C1-C2-C3-O4 -138°; C2-C3-O4-C5 169°; C3-O4-C5-C6 -177°; O4-C5-C6-C7 -122°; C6-C7-C8-C9 24°	1.74
5	C1-C2-C3-O4 -115°; C2-C3-O4-C5 109°; C3-O4-C5-C6 -67°; O4-C5-C6-C7 120°; C6-C7-C8-C9 -150°	2.13

**C=C[C@H](OC/C=C\C1CC1)N(C)C**

conformer	shape	relative energy (kcal/mol)
1	C1-C2-C3-O4 5°; C2-C3-O4-C5 86°; C3-O4-C5-C6 73°; O4-C5-C6-C7 -111°; C6-C7-C8-C9 143°	0.00
2	C1-C2-C3-O4 6°; C2-C3-O4-C5 84°; C3-O4-C5-C6 -176°; O4-C5-C6-C7 -113°; C6-C7-C8-C9 119°	2.31
3	C1-C2-C3-O4 -7°; C2-C3-O4-C5 127°; C3-O4-C5-C6 -71°; O4-C5-C6-C7 118°; C6-C7-C8-C9 126°	3.22
4	C1-C2-C3-O4 4°; C2-C3-O4-C5 88°; C3-O4-C5-C6 -174°; O4-C5-C6-C7 -120°; C6-C7-C8-C9 -76°	3.42
5	C1-C2-C3-O4 4°; C2-C3-O4-C5 86°; C3-O4-C5-C6 87°; O4-C5-C6-C7 121°; C6-C7-C8-C9 -126°	3.46

**C=C[C@H](OC/C=C\C1CC1)OC(F)(F)F**

conformer	shape	relative energy (kcal/mol)
1	C1-C2-C3-O4 -128°; C2-C3-O4-C5 166°; C3-O4-C5-C6 -73°; O4-C5-C6-C7 130°; C6-C7-C8-C9 -146°	0.00
2	C1-C2-C3-O4 -19°; C2-C3-O4-C5 -67°; C3-O4-C5-C6 149°; O4-C5-C6-C7 -121°; C6-C7-C8-C9 142°	1.87
3	C1-C2-C3-O4 -8°; C2-C3-O4-C5 170°; C3-O4-C5-C6 -63°; O4-C5-C6-C7 -93°; C6-C7-C8-C9 111°	3.19
4	C1-C2-C3-O4 -7°; C2-C3-O4-C5 171°; C3-O4-C5-C6 -172°; O4-C5-C6-C7 -128°; C6-C7-C8-C9 -147°	3.53
5	C1-C2-C3-O4 -8°; C2-C3-O4-C5 169°; C3-O4-C5-C6 -63°; O4-C5-C6-C7 -47°; C6-C7-C8-C9 -129°	3.54

**C=C[C@H](OC/C=C\C1CC1)SC**

conformer	shape	relative energy (kcal/mol)
1	C1-C2-C3-O4 3°; C2-C3-O4-C5 165°; C3-O4-C5-C6 172°; O4-C5-C6-C7 -20°; C6-C7-C8-C9 -142°	0.00
2	C1-C2-C3-O4 5°; C2-C3-O4-C5 163°; C3-O4-C5-C6 176°; O4-C5-C6-C7 103°; C6-C7-C8-C9 -113°	0.33
3	C1-C2-C3-O4 -126°; C2-C3-O4-C5 172°; C3-O4-C5-C6 -59°; O4-C5-C6-C7 -37°; C6-C7-C8-C9 -152°	0.37
4	C1-C2-C3-O4 -132°; C2-C3-O4-C5 164°; C3-O4-C5-C6 179°; O4-C5-C6-C7 106°; C6-C7-C8-C9 -46°	2.78
5	C1-C2-C3-O4 -124°; C2-C3-O4-C5 73°; C3-O4-C5-C6 178°; O4-C5-C6-C7 -109°; C6-C7-C8-C9 47°	2.87

**C=C[C@H](OC/C=C/C1CC1)[Si](C)(C)C**

conformer	shape	relative energy (kcal/mol)
1	C1-C2-C3-O4 14°; C2-C3-O4-C5 80°; C3-O4-C5-C6 73°; O4-C5-C6-C7 -119°; C6-C7-C8-C9 -146°	0.00
2	C1-C2-C3-O4 16°; C2-C3-O4-C5 79°; C3-O4-C5-C6 -171°; O4-C5-C6-C7 -118°; C6-C7-C8-C9 -144°	0.83
3	C1-C2-C3-O4 -136°; C2-C3-O4-C5 69°; C3-O4-C5-C6 71°; O4-C5-C6-C7 -117°; C6-C7-C8-C9 -89°	1.40
4	C1-C2-C3-O4 14°; C2-C3-O4-C5 102°; C3-O4-C5-C6 -62°; O4-C5-C6-C7 118°; C6-C7-C8-C9 -145°	1.49
5	C1-C2-C3-O4 13°; C2-C3-O4-C5 83°; C3-O4-C5-C6 76°; O4-C5-C6-C7 -116°; C6-C7-C8-C9 -37°	1.56

**C=C[C@H](OC/C=C\C1CC1)[Si](C)(C)C**

conformer	shape	relative energy (kcal/mol)
1	C1-C2-C3-O4 15°; C2-C3-O4-C5 76°; C3-O4-C5-C6 70°; O4-C5-C6-C7 -105°; C6-C7-C8-C9 -147°	0.00
2	C1-C2-C3-O4 17°; C2-C3-O4-C5 78°; C3-O4-C5-C6 -173°; O4-C5-C6-C7 -131°; C6-C7-C8-C9 147°	1.50
3	C1-C2-C3-O4 18°; C2-C3-O4-C5 77°; C3-O4-C5-C6 -172°; O4-C5-C6-C7 -106°; C6-C7-C8-C9 114°	2.36
4	C1-C2-C3-O4 -140°; C2-C3-O4-C5 69°; C3-O4-C5-C6 73°; O4-C5-C6-C7 -118°; C6-C7-C8-C9 -59°	2.79